Enthalpies of homolysis, computed (gas phase, 298.15 K, some bonds left out, ±2 kJ/mol)

**ON=Cc1cncc2ncnnc12**

| bond | radicals formed | enthalpy of homolysis (kJ/mol) |
| --- | --- | --- |
| C-C | [CH]=NO + [c]1cncc2ncnnc12 | 474 |
| C-H | ON=Cc1cncc2n[c]nnc12 + [H] | 464 |
| C-H | ON=Cc1[c]ncc2ncnnc12 + [H] | 461 |
| C-H | ON=Cc1cn[c]c2ncnnc12 + [H] | 452 |
| O-H | [O]N=Cc1cncc2ncnnc12 + [H] | 346 |
| N-O | [OH] + [N]=Cc1cncc2ncnnc12 | 265 |

**CS(=O)(=O)OCC(=O)NCC(F)(F)F**

| bond | radicals formed | enthalpy of homolysis (kJ/mol) |
| --- | --- | --- |
| C-F | CS(=O)(=O)OCC(=O)NC[C](F)F + [F] | 536 |
| N-H | CS(=O)(=O)OCC(=O)[N]CC(F)(F)F + [H] | 476 |
| C-H | [CH2]S(=O)(=O)OCC(=O)NCC(F)(F)F + [H] | 441 |
| C-N | CS(=O)(=O)OC[C]=O + [NH]CC(F)(F)F | 419 |
| C-N | CS(=O)(=O)OCC([NH])=O + [CH2]C(F)(F)F | 415 |
| C-H | CS(=O)(=O)OCC(=O)N[CH]C(F)(F)F + [H] | 400 |
| C-H | CS(=O)(=O)O[CH]C(=O)NCC(F)(F)F + [H] | 398 |
| C-C | [CH2]NC(=O)COS(C)(=O)=O + F[C](F)F | 388 |
| C-C | [CH2]OS(C)(=O)=O + O=[C]NCC(F)(F)F | 374 |
| C-O | CS([O])(=O)=O + [CH2]C(=O)NCC(F)(F)F | 352 |
| C-S | [CH3] + O=C(CO[S](=O)=O)NCC(F)(F)F | 337 |
| O-S | C[S](=O)=O + [O]CC(=O)NCC(F)(F)F | 336 |

**O=C(NOc1ccccc1)Nc1ccc(F)cc1**

| bond | radicals formed | enthalpy of homolysis (kJ/mol) |
| --- | --- | --- |
| C-F | O=C(NOc1ccccc1)Nc1cc[c]cc1 + [F] | 529 |
| C-H | O=C(NOc1ccccc1)Nc1c[c]c(F)cc1 + [H] | 482 |
| C-H | O=C(NOc1[c]cccc1)Nc1ccc(F)cc1 + [H] | 478 |
| C-H | O=C(NOc1cc[c]cc1)Nc1ccc(F)cc1 + [H] | 476 |
| C-H | O=C(NOc1ccccc1)Nc1[c]cc(F)cc1 + [H] | 475 |
| C-H | O=C(NOc1c[c]ccc1)Nc1ccc(F)cc1 + [H] | 472 |
| C-N | [NH]C(=O)NOc1ccccc1 + Fc1cc[c]cc1 | 466 |
| N-H | O=C([N]c1ccc(F)cc1)NOc1ccccc1 + [H] | 402 |
| N-H | O=C([N]Oc1ccccc1)Nc1ccc(F)cc1 + [H] | 363 |
| C-N | O=[C]NOc1ccccc1 + [NH]c1ccc(F)cc1 | 354 |
| C-N | O=[C]Nc1ccc(F)cc1 + [NH]Oc1ccccc1 | 323 |
| C-O | [O]NC(=O)Nc1ccc(F)cc1 + [c]1ccccc1 | 295 |
| N-O | [NH]C(=O)Nc1ccc(F)cc1 + [O]c1ccccc1 | 159 |